# Enthalpies of homolysis of CNc1ccsn1 (computed, isolated molecules, 298.15 K, machine-learned potential, ±1.8 kJ/mol)

bond: radicals formed; enthalpy of homolysis (kJ/mol)
C-N: [CH3] + [NH]c1ccsn1; 312.6
C-N: C[NH] + [c]1ccsn1; 430.5
C-H: [CH2]Nc1ccsn1 + [H]; 386.8
N-H: C[N]c1ccsn1 + [H]; 377.5
C-H: CNc1[c]csn1 + [H]; 485.9
C-H: CNc1c[c]sn1 + [H]; 487.5